Bonds broken and formed (computed, isolated molecules, 298.15 K, bond dissociation enthalpies in kJ/mol, ±2 kJ/mol):

NC1CCCC(Cl)C1 + S -> NC1CCCC(S)C1 + Cl
Broken: C-Cl in NC1CCCC(Cl)C1 359, S-H in S 380
Formed: C-S in NC1CCCC(S)C1 313, Cl-H in Cl 431
ΔH = 739 - 744 = -5 kJ/mol